## Reaction enthalpies from bond strengths, computed (gas phase, 298.15 K, bond dissociation enthalpies in kcal/mol, from a machine-learned potential, ±0.5 kcal/mol)

Oc1ccoc1 + hydrogen peroxide (OO) -> water (O) + Oc1cocc1O: ΔH -61.8 kcal/mol
  broken: H-C in Oc1ccoc1 120.5, O-O in hydrogen peroxide (OO) 50.1
  formed: H-O in water (O) 118.6, C-O in Oc1cocc1O 113.8